**Geometry, computed (isolated molecules, Å, at the energy minimum)**

**CCO[C@@]1(N(C)C)[C@@H]2C[C@H](C(=O)O)[C@@H]2[C@@]1(NN)B(O)O, C11H22BN3O5**

Rotational constants (GHz): 0.511, 0.295, 0.256

42
CCO[C@@]1(N(C)C)[C@@H]2C[C@H](C(=O)O)[C@@H]2[C@@]1(NN)B(O)O C11H22BN3O5
H 0.6296 -1.6163 1.9190
H 2.3541 -0.5058 -2.0402
B 0.9120 1.0674 1.7005
H -0.0586 2.6966 1.4558
H -0.9990 -3.1030 -1.1405
H 0.0604 2.5185 -1.8777
H -1.8250 -1.5302 -1.0903
O 0.7678 2.4129 1.8598
C -0.0667 -1.3180 1.1419
H -1.1913 0.3395 -3.5497
C -1.2742 -2.2691 0.9037
O -2.6817 -2.1384 2.7901
C -1.0738 -2.1546 -0.6144
C -0.2334 0.2321 0.9687
C -0.8682 2.0258 -1.5698
O 1.9877 0.4372 2.2515
H -1.5908 -0.0664 3.0242
H -3.5609 -1.8498 3.0685
N -1.9139 0.8005 2.6025
H 2.9271 -0.6586 -0.3690
N -0.7334 0.5730 -1.5319
C 0.1935 0.1082 -0.5429
C 0.2717 -1.4233 -0.3813
H -1.4649 1.5598 3.0980
H 3.3613 1.7671 -2.1757
C -0.3895 0.0828 -2.8593
H -1.1648 2.3921 -0.5920
H 2.5920 1.0663 2.6519
N -1.5069 0.8823 1.2321
C -2.6299 -1.9471 1.4531
H 1.1580 -1.9341 -0.7403
H -0.2823 -1.0011 -2.8461
H 4.5897 0.5679 -1.7414
C 2.5970 0.0523 -1.1321
O -3.5809 -1.5710 0.8182
H -1.6521 2.2782 -2.2825
H 0.5418 0.5249 -3.2370
H -2.2509 0.4880 0.6699
O 1.4651 0.7727 -0.6682
H 3.9050 1.6290 -0.5018
H -1.0018 -3.2548 1.2813
C 3.6811 1.0667 -1.4064

**C#C[C@@H]1c2c(nnnc2C(=O)O[C@@H]2CCCN2)CC[C@@H]1C(F)F, C15H16F2N4O2**

Rotational constants (GHz): 0.313, 0.260, 0.166

39
C#C[C@@H]1c2c(nnnc2C(=O)O[C@@H]2CCCN2)CC[C@@H]1C(F)F C15H16F2N4O2
H 2.6519 -1.2891 -3.1517
H -0.3932 3.2074 2.4787
C -0.0531 -3.0156 -0.5222
H -2.4533 -0.0762 3.4721
C 0.6817 1.9334 -1.1417
C -1.3440 -0.4515 -0.9322
C 0.6857 -1.8824 -1.1895
H 0.3232 -0.3803 0.3087
N -1.7019 1.5912 2.4406
H -1.0955 -3.1022 -0.8255
H 0.3623 -0.6372 2.7144
O 0.3589 1.7846 1.1719
H -2.2900 1.8690 1.6715
C 1.4468 0.3838 -2.7122
C 0.7633 0.6007 -1.5252
C 1.6165 -0.9794 -3.3148
N 1.9224 2.6316 -2.9414
H 1.7187 -1.9370 -0.8328
F -0.0223 -2.8535 0.8306
F 0.5699 -4.1910 -0.7948
H -0.3047 -0.5637 4.3351
C -0.0855 2.3870 0.0721
H -1.7946 -0.4694 1.8846
C 0.3118 1.3742 3.5206
H 0.0310 1.8215 4.4724
C -0.4024 2.1240 2.4194
H 1.4861 -0.8940 -4.3923
C -0.2604 -0.0437 3.3818
C 0.1110 -0.5267 -0.7499
H 0.9577 -3.0068 -3.0111
N 2.0130 1.3970 -3.3858
H 1.3920 1.4201 3.4143
H -0.3523 -1.8318 -3.0665
O -0.9886 3.1797 0.0199
C 0.6659 -2.0031 -2.7082
C -1.6586 0.1604 2.7659
C -2.5348 -0.3656 -1.0984
N 1.2503 2.9180 -1.8384
H -3.5847 -0.2833 -1.2399